Computed electron affinities of radicals (isolated molecules, 298.15 K, ±2 kJ/mol)

radical: anion | electron affinity (kJ/mol)
C=CC(=O)[CH]CC(C)=O: C=CC(=O)[CH-]CC(C)=O | 230.0
C=CC(=O)C[CH]C(C)=O: C=CC(=O)C[CH-]C(C)=O | 218.6
[CH2]C(=O)CCC(=O)C=C: C=CC(=O)CCC([CH2-])=O | 206.4
C=CC(=O)[CH]Cc1ccccc1: C=CC(=O)[CH-]Cc1ccccc1 | 210.9
C=CC(=O)[CH]Cl: C=CC(=O)[CH-]Cl | 205.7
C=CC(=O)[CH]OC(C)=O: C=CC(=O)[CH-]OC(C)=O | 215.4
[CH2]C(=O)OCC(=O)C=C: C=CC(=O)COC([CH2-])=O | 208.8
C=CC(=O)[CH]OC(F)(F)F: C=CC(=O)[CH-]OC(F)(F)F | 226.0
C=CC(=O)[CH]P(C)C: C=CC(=O)[CH-]P(C)C | 205.5
C=CC(=O)[CH]S: C=CC(=O)[CH-]S | 192.2
C=CC(=O)C[S]: C=CC(=O)C[S-] | 247.9
C=CC(=O)[CH]S(C)=O: C=CC(=O)[CH-]S(C)=O | 268.5
[CH2]S(=O)CC(=O)C=C: C=CC(=O)CS([CH2-])=O | 205.5
C=CC(=O)[CH][Si](C)(C)C: C=CC(=O)[CH-][Si](C)(C)C | 229.1
C=CC(=O)[CH]c1ccc(C#N)cc1: C=CC(=O)[CH-]c1ccc(C#N)cc1 | 271.8